Computed conformers (isolated molecules, atoms numbered as in the SMILES, hydrogens last, ±0.1 kcal/mol)

**CO[C@H]1C[C@H](O)[C@@H](O)[C@]2(CN)CCN[C@@H]12**

conformer: shape | ΔE (kcal/mol)
- 1: C1-O2-C3-C4 157°; C4-C5-O6-H23 -167°; C5-C7-O8-H25 95°; C7-C9-C10-N11 -64°; C9-C10-N11-H28 165°; O2 on C3 axial; O6 on C5 equatorial; O8 on C7 equatorial; C10 on C9 axial; C12 on C9 equatorial; N14 on C15 equatorial; hydrogen bond O6-H···O8 2.26 Å; hydrogen bond O8-H···N11 1.88 Å | 0.00
- 2: C1-O2-C3-C4 81°; C4-C5-O6-H23 -167°; C5-C7-O8-H25 95°; C7-C9-C10-N11 -64°; C9-C10-N11-H28 -77°; O2 on C3 axial; O6 on C5 equatorial; O8 on C7 equatorial; C10 on C9 axial; C12 on C9 equatorial; N14 on C15 equatorial; hydrogen bond O6-H···O8 2.25 Å; hydrogen bond O8-H···N11 1.88 Å | 0.85
- 3: C1-O2-C3-C4 82°; C4-C5-O6-H23 75°; C5-C7-O8-H25 -48°; C7-C9-C10-N11 -75°; C9-C10-N11-H28 -71°; O2 on C3 axial; O6 on C5 equatorial; O8 on C7 equatorial; C10 on C9 axial; C12 on C9 equatorial; N14 on C15 equatorial; hydrogen bond O8-H···O6 2.23 Å; hydrogen bond N11-H···O8 2.19 Å | 3.72
- 4: C1-O2-C3-C4 158°; C4-C5-O6-H23 -51°; C5-C7-O8-H25 -42°; C7-C9-C10-N11 -83°; C9-C10-N11-H28 65°; O2 on C3 axial; O6 on C5 equatorial; O8 on C7 equatorial; C10 on C9 axial; C12 on C9 equatorial; N14 on C15 equatorial; hydrogen bond O8-H···O6 2.25 Å; hydrogen bond N11-H···O8 2.25 Å | 4.16
- 5: C1-O2-C3-C4 152°; C4-C5-O6-H23 -52°; C5-C7-O8-H25 -41°; C7-C9-C10-N11 -172°; C9-C10-N11-H28 178°; O2 on C3 axial; O6 on C5 equatorial; O8 on C7 equatorial; C10 on C9 axial; C12 on C9 equatorial; N14 on C15 equatorial; hydrogen bond O8-H···O6 2.27 Å | 5.00

**CO[C@H]1C[C@H](O)[C@]2(CN[C@H]3SCC[C@H]3[N+](=O)[O-])[C@H]1[C@H](C=O)C[C@@H]2S**

- 1: C1-O2-C3-C4 93°; C4-C5-O6-H32 157°; C5-C7-C8-N9 74°; C7-C8-N9-C10 169°; C8-N9-C10-S11 70°; hydrogen bond N9-H···O6 2.17 Å | 0.00
- 2: C1-O2-C3-C4 92°; C4-C5-O6-H32 167°; C5-C7-C8-N9 -50°; C7-C8-N9-C10 -157°; C8-N9-C10-S11 162°; hydrogen bond N9-H···O6 2.24 Å | 2.08
- 3: C1-O2-C3-C4 82°; C4-C5-O6-H32 171°; C5-C7-C8-N9 -51°; C7-C8-N9-C10 -166°; C8-N9-C10-S11 65°; hydrogen bond N9-H···O6 2.25 Å | 2.48
- 4: C1-O2-C3-C4 91°; C4-C5-O6-H32 -123°; C5-C7-C8-N9 68°; C7-C8-N9-C10 179°; C8-N9-C10-S11 154°; hydrogen bond O6-H···N9 1.89 Å | 3.48
- 5: C1-O2-C3-C4 74°; C4-C5-O6-H32 63°; C5-C7-C8-N9 60°; C7-C8-N9-C10 168°; C8-N9-C10-S11 111° | 4.73

**CO[C@H]1C[C@H](O)[C@]2(CN[C@@H]3SCC[C@@H]3[N+](=O)[O-])[C@H]1[C@H](C=O)C[C@@H]2S**

- 1: C1-O2-C3-C4 93°; C4-C5-O6-H32 168°; C5-C7-C8-N9 -174°; C7-C8-N9-C10 -170°; C8-N9-C10-S11 -72° | 0.00
- 2: C1-O2-C3-C4 93°; C4-C5-O6-H32 -120°; C5-C7-C8-N9 67°; C7-C8-N9-C10 -179°; C8-N9-C10-S11 -66°; hydrogen bond O6-H···N9 1.89 Å; hydrogen bond N9-H···O16 2.23 Å | 1.70
- 3: C1-O2-C3-C4 92°; C4-C5-O6-H32 165°; C5-C7-C8-N9 -50°; C7-C8-N9-C10 -160°; C8-N9-C10-S11 65°; hydrogen bond N9-H···O6 2.23 Å | 2.19
- 4: C1-O2-C3-C4 93°; C4-C5-O6-H32 175°; C5-C7-C8-N9 -170°; C7-C8-N9-C10 -140°; C8-N9-C10-S11 58° | 4.66
- 5: C1-O2-C3-C4 69°; C4-C5-O6-H32 171°; C5-C7-C8-N9 66°; C7-C8-N9-C10 -155°; C8-N9-C10-S11 69° | 5.74

**CO[C@H]1C[C@H](O)[C@@]2(CN[C@H]3SCC[C@H]3[N+](=O)[O-])[C@@H]1[C@H](C=O)C[C@H]2S**

- 1: C1-O2-C3-C4 70°; C4-C5-O6-H32 -178°; C5-C7-C8-N9 -74°; C7-C8-N9-C10 160°; C8-N9-C10-S11 74° | 0.00
- 2: C1-O2-C3-C4 72°; C4-C5-O6-H32 -179°; C5-C7-C8-N9 -71°; C7-C8-N9-C10 -178°; C8-N9-C10-S11 -43° | 1.99
- 3: C1-O2-C3-C4 -49°; C4-C5-O6-H32 176°; C5-C7-C8-N9 179°; C7-C8-N9-C10 -176°; C8-N9-C10-S11 66°; hydrogen bond N9-H···O21 2.24 Å | 2.89
- 4: C1-O2-C3-C4 166°; C4-C5-O6-H32 173°; C5-C7-C8-N9 48°; C7-C8-N9-C10 178°; C8-N9-C10-S11 168°; hydrogen bond N9-H···O2 1.95 Å | 3.00

**CO[C@H]1C[C@H](O)[C@@]2(CN[C@H]3SCC[C@@H]3[N+](=O)[O-])[C@H]1[C@H](C=O)C[C@H]2S**

- 1: C1-O2-C3-C4 77°; C4-C5-O6-H32 -161°; C5-C7-C8-N9 -98°; C7-C8-N9-C10 68°; C8-N9-C10-S11 64° | 0.00
- 2: C1-O2-C3-C4 77°; C4-C5-O6-H32 174°; C5-C7-C8-N9 -65°; C7-C8-N9-C10 176°; C8-N9-C10-S11 69° | 0.70
- 3: C1-O2-C3-C4 78°; C4-C5-O6-H32 69°; C5-C7-C8-N9 -71°; C7-C8-N9-C10 162°; C8-N9-C10-S11 71° | 2.46
- 4: C1-O2-C3-C4 73°; C4-C5-O6-H32 179°; C5-C7-C8-N9 -42°; C7-C8-N9-C10 -72°; C8-N9-C10-S11 178° | 2.97
- 5: C1-O2-C3-C4 77°; C4-C5-O6-H32 -77°; C5-C7-C8-N9 44°; C7-C8-N9-C10 -175°; C8-N9-C10-S11 68°; hydrogen bond N9-H···O2 1.96 Å | 3.30

**CO[C@H]1C[C@H](O)CC[C@H]([Si](C)(C)C[N+](=O)[O-])C1**

- 1: C1-O2-C3-C4 82°; C4-C5-O6-H25 177°; C8-C9-Si10-C11 -44°; C9-Si10-C13-N14 -48°; Si10-C13-N14-O15 93° | 0.00
- 2: C1-O2-C3-C4 61°; C4-C5-O6-H25 -178°; C8-C9-Si10-C11 177°; C9-Si10-C13-N14 46°; Si10-C13-N14-O15 -95° | 0.13
- 3: C1-O2-C3-C4 154°; C4-C5-O6-H25 64°; C8-C9-Si10-C11 57°; C9-Si10-C13-N14 116°; Si10-C13-N14-O15 -89° | 0.38
- 4: C1-O2-C3-C4 84°; C4-C5-O6-H25 179°; C8-C9-Si10-C11 177°; C9-Si10-C13-N14 47°; Si10-C13-N14-O15 -101° | 0.51
- 5: C1-O2-C3-C4 153°; C4-C5-O6-H25 -179°; C8-C9-Si10-C11 -77°; C9-Si10-C13-N14 103°; Si10-C13-N14-O15 -86° | 0.80